Bond strengths, calculated (isolated molecules, 298.15 K, some bonds left out, ±0.02 eV)

OCCc1cnncn1:

bond: radicals formed; bond dissociation enthalpy (eV)
- C-C: [CH2]O + [CH2]c1cnncn1; 3.382
- C-H: OC[CH]c1cnncn1 + [H] (hydrogen atom); 3.892
- C-H: O[CH]Cc1cnncn1 + [H] (hydrogen atom); 4.088
- C-O: [OH] (hydroxyl radical) + [CH2]Cc1cnncn1; 4.180
- C-C: [CH2]CO + [c]1cnncn1; 4.364
- O-H: [O]CCc1cnncn1 + [H] (hydrogen atom); 4.637
- C-H: OCCc1[c]nncn1 + [H] (hydrogen atom); 4.700
- C-H: OCCc1cnn[c]n1 + [H] (hydrogen atom); 4.776

OCCc1cnno1:

- C-C: [CH2]O + [CH2]c1cnno1; 3.281
- C-H: OC[CH]c1cnno1 + [H] (hydrogen atom); 3.892
- C-O: [OH] (hydroxyl radical) + [CH2]Cc1cnno1; 4.117
- C-H: O[CH]Cc1cnno1 + [H] (hydrogen atom); 4.129
- O-H: [O]CCc1cnno1 + [H] (hydrogen atom); 4.598
- C-H: OCCc1[c]nno1 + [H] (hydrogen atom); 5.287